**Bond lengths and angles (computed, gas phase, atoms numbered as in the SMILES, hydrogens last)**

O=CC[C@@H](O)C(=O)NCCO

bond: length (Å)
O1=C2: 1.211
C2-C3: 1.499
C3-C4: 1.519
C4-O5: 1.414
C4-C6: 1.519
C6=O7: 1.229
C6-N8: 1.337
N8-C9: 1.458
C9-C10: 1.525
C10-O11: 1.406

angle: value (degrees)
O1-C2-C3: 123.7
C2-C3-C4: 112.1
C3-C4-O5: 111.9
C3-C4-C6: 109.6
O5-C4-C6: 109.7
C4-C6-O7: 119.6
C4-C6-N8: 115.6
O7-C6-N8: 124.8
C6-N8-C9: 123.9
N8-C9-C10: 114.7
C9-C10-O11: 113.6

C#C[C@@H](C)C(=O)O

bond: length (Å)
C1#C2: 1.204
C2-C3: 1.464
C3-C4: 1.524
C3-C5: 1.520
C5=O6: 1.200
C5-O7: 1.345

angle: value (degrees)
C1-C2-C3: 177.8
C2-C3-C4: 111.7
C2-C3-C5: 109.6
C4-C3-C5: 110.9
C3-C5-O6: 125.2
C3-C5-O7: 111.5
O6-C5-O7: 123.3

C#C[C@@H](CC(N)=O)C(=O)O

bond: length (Å)
C1#C2: 1.204
C2-C3: 1.463
C3-C4: 1.524
C4-C5: 1.517
C5-N6: 1.359
C5=O7: 1.216
C3-C8: 1.521
C8=O9: 1.202
C8-O10: 1.339

angle: value (degrees)
C1-C2-C3: 178.3
C2-C3-C4: 111.7
C2-C3-C8: 109.6
C4-C3-C8: 109.7
C3-C4-C5: 110.1
C4-C5-N6: 115.4
C4-C5-O7: 121.8
N6-C5-O7: 122.8
C3-C8-O9: 124.6
C3-C8-O10: 111.7
O9-C8-O10: 123.7

C#C[C@@H](COC)C(=O)O

bond: length (Å)
C1#C2: 1.204
C2-C3: 1.462
C3-C4: 1.519
C4-O5: 1.406
O5-C6: 1.410
C3-C7: 1.522
C7=O8: 1.199
C7-O9: 1.343

angle: value (degrees)
C1-C2-C3: 178.4
C2-C3-C4: 111.1
C2-C3-C7: 109.2
C4-C3-C7: 109.5
C3-C4-O5: 106.7
C4-O5-C6: 111.6
C3-C7-O8: 124.9
C3-C7-O9: 111.5
O8-C7-O9: 123.6

C#CC[C@@H](C(=O)O)C(C)C

bond: length (Å)
C1#C2: 1.205
C2-C3: 1.460
C3-C4: 1.535
C4-C5: 1.508
C5=O6: 1.205
C5-O7: 1.349
C4-C8: 1.545
C8-C9: 1.524
C8-C10: 1.524

angle: value (degrees)
C1-C2-C3: 179.0
C2-C3-C4: 112.3
C3-C4-C5: 108.4
C3-C4-C8: 113.1
C5-C4-C8: 110.9
C4-C5-O6: 125.4
C4-C5-O7: 112.4
O6-C5-O7: 122.2
C4-C8-C9: 113.2
C4-C8-C10: 111.4
C9-C8-C10: 110.8

C#CC[C@@H](C(=O)O)c1ccncc1

bond: length (Å)
C1#C2: 1.205
C2-C3: 1.460
C3-C4: 1.535
C4-C5: 1.512
C5=O6: 1.203
C5-O7: 1.345
C4-C8: 1.513
C8:C9: 1.392
C9:C10: 1.389
C10:N11: 1.336
N11:C12: 1.334
C12:C13: 1.390
C13:C8: 1.388

angle: value (degrees)
C1-C2-C3: 178.2
C2-C3-C4: 111.4
C3-C4-C5: 109.7
C3-C4-C8: 111.8
C5-C4-C8: 108.9
C4-C5-O6: 125.2
C4-C5-O7: 111.6
O6-C5-O7: 123.2
C4-C8-C9: 121.1
C4-C8-C13: 121.2
C9-C8-C13: 117.7
C8-C9-C10: 118.9
C9-C10-N11: 123.9
C10-N11-C12: 116.7